# Computed reaction energies (isolated molecules, 298.15 K, ±0.7 kcal/mol)

| reaction | reaction enthalpy (kcal/mol) | Gibbs energy of reaction (kcal/mol) |
| --- | --- | --- |
| CC(=C=O)c1ccc(C#N)cc1 + C (methane) → CC=C=O + Cc1ccc(C#N)cc1 | 5.9 | 2.9 |
| CC(=C=O)c1ccc(C#N)cc1 + ClCl (chlorine) → CC(=C=O)c1ccc(C#N)c(Cl)c1 + Cl (hydrogen chloride) | -27.5 | -26.8 |
| CC(=C=O)c1ccc(C#N)cc1 + ClCl (chlorine) → CC(=C=O)c1ccc(C#N)cc1Cl + Cl (hydrogen chloride) | -27.9 | -26.8 |
| CC(=C=O)c1ccc(C#N)cc1 + O (water) → CC(=C=O)c1ccc(C(N)=O)cc1 | -17.3 | -5.9 |
| CC(=C=O)c1ccc(C)cc1 + O[N+](=O)[O-] (nitric acid) → CC(=C=O)c1ccc(C)cc1[N+](=O)[O-] + O (water) | -25.2 | -23.9 |
| CC(=C=O)c1ccc(C)cc1 + ClCl (chlorine) → Cc1ccc(C(=C=O)CCl)cc1 + Cl (hydrogen chloride) | -27.5 | -26.9 |
| CC(=C=O)c1ccc(C)cc1 + ClCl (chlorine) → CC(=C=O)c1ccc(C)cc1Cl + Cl (hydrogen chloride) | -26.7 | -26.4 |
| CC(=C=O)c1ccc(C)cc1 + ClCl (chlorine) → CC(=C=O)c1ccc(CCl)cc1 + Cl (hydrogen chloride) | -27.5 | -26.5 |
| CC(=C=O)c1ccc(Cl)cc1 + ClCl (chlorine) → CC(=C=O)c1ccc(Cl)c(Cl)c1 + Cl (hydrogen chloride) | -27.4 | -26.7 |
| CC(=C=O)c1ccc(Cl)cc1 + C (methane) → CC=C=O + Cc1ccc(Cl)cc1 | 5.7 | 2.7 |
| CC(=C=O)c1ccc(Cl)cc1 + ClCl (chlorine) → O=C=C(CCl)c1ccc(Cl)cc1 + Cl (hydrogen chloride) | -27.1 | -26.6 |
| CC(=C=O)c1ccc(Cl)cc1 + O[N+](=O)[O-] (nitric acid) → CC(=C=O)c1ccc(Cl)c([N+](=O)[O-])c1 + O (water) | -23.6 | -22.1 |
| CC(=C=O)c1ccc(F)cc1 + C (methane) → CC (ethane) + O=C=Cc1ccc(F)cc1 | 3.2 | 2.2 |
| CC(=C=O)c1ccc(F)cc1 + ClCl (chlorine) → O=C=C(CCl)c1ccc(F)cc1 + Cl (hydrogen chloride) | -27.3 | -26.7 |
| CC(=C=O)c1ccc(F)cc1 + O[N+](=O)[O-] (nitric acid) → CC(=C=O)c1ccc(F)c([N+](=O)[O-])c1 + O (water) | -23.5 | -22.1 |
| CC(=C=O)c1ccc(F)cc1 + O[N+](=O)[O-] (nitric acid) → CC(=C=O)c1ccc(F)cc1[N+](=O)[O-] + O (water) | -23.4 | -22.2 |
| CC(=C=O)c1ccc([N+](=O)[O-])cc1 + O[N+](=O)[O-] (nitric acid) → CC(=C=O)c1ccc([N+](=O)[O-])cc1[N+](=O)[O-] + O (water) | -24.9 | -22.5 |
| CC(=C=O)c1ccc([N+](=O)[O-])cc1 + ClCl (chlorine) → CC(=C=O)c1ccc([N+](=O)[O-])cc1Cl + Cl (hydrogen chloride) | -24.0 | -23.6 |
| CC(=C=O)c1ccc([N+](=O)[O-])cc1 + O[N+](=O)[O-] (nitric acid) → CC(=C=O)c1ccc([N+](=O)[O-])c([N+](=O)[O-])c1 + O (water) | -19.0 | -17.5 |
| CC(=C=O)c1ccc([N+](=O)[O-])cc1 + ClCl (chlorine) → CC(=C=O)c1ccc([N+](=O)[O-])c(Cl)c1 + Cl (hydrogen chloride) | -22.1 | -21.5 |
| CC(=C=O)c1ccccc1 + ClCl (chlorine) → O=C=C(CCl)c1ccccc1 + Cl (hydrogen chloride) | -27.3 | -26.7 |
| CC(=C=O)c1ccccc1 + ClCl (chlorine) → CC(=C=O)c1ccc(Cl)cc1 + Cl (hydrogen chloride) | -29.3 | -28.8 |
| CC(=C=O)c1ccccc1 + O[N+](=O)[O-] (nitric acid) → CC(=C=O)c1ccccc1[N+](=O)[O-] + O (water) | -24.7 | -23.5 |
| CC(=C=O)c1ccccc1 + ClCl (chlorine) → CC(=C=O)c1cccc(Cl)c1 + Cl (hydrogen chloride) | -29.6 | -29.0 |